## Bonds broken and formed (calculated, isolated molecules, 298.15 K, bond dissociation enthalpies in kJ/mol, from a machine-learned potential, ±2 kJ/mol)

CC#CC1C(=O)NC1C(C)(C)C + N (ammonia) → CC(C)(C)C1NC(=O)C1N + C#CC (propyne): ΔH 45.1 kJ/mol
  broken: C-C in CC#CC1C(=O)NC1C(C)(C)C 517.3, N-H in N (ammonia) 448.6
  formed: C-N in CC(C)(C)C1NC(=O)C1N 362.7, C-H in C#CC (propyne) 558.1

BrC1CCCCO1 + Br (hydrogen bromide) → BrC1CCCC(Br)O1 + [H][H] (hydrogen): ΔH 54.3 kJ/mol
  broken: C-H in BrC1CCCCO1 409.3, Br-H in Br (hydrogen bromide) 364.7
  formed: C-Br in BrC1CCCC(Br)O1 284.3, H-H in [H][H] (hydrogen) 435.4